Reaction thermochemistry, calculated (gas phase, 298.15 K, ±3 to 5 kJ/mol)

reaction	type	ΔH (kJ/mol)
CCCNC(=O)C(CS(C)=O)[N+](=O)[O-] + water, O ⇌ CCCNC(=O)C(CSC)[N+](=O)[O-] + hydrogen peroxide, OO	reverse of the oxidation of the sulfur atom with hydrogen peroxide	218
CCCN + CSCC(C(=O)O)[N+](=O)[O-] ⇌ CCCNC(=O)C(CSC)[N+](=O)[O-] + water, O	reverse of the hydrolysis of the C(=O)-N bond	-48
CCCOC(=O)c1cc(S)ccc1[N+](=O)[O-] + water, O ⇌ CCCOC(=O)c1cccc(S)c1 + nitric acid, O[N+](=O)[O-]	reverse of the nitration of the aromatic ring with nitric acid	100
CCCOC(=O)c1cc(S)cc([N+](=O)[O-])c1 + water, O ⇌ CCCOC(=O)c1cccc(S)c1 + nitric acid, O[N+](=O)[O-]	reverse of the nitration of the aromatic ring with nitric acid	122
propene, C=CC + CCC=Cc1ccc(F)cc1 ⇌ C=C(C)CC=Cc1ccc(F)cc1 + methane, C	reverse of the exchange of groups with methane	-26
C=C(C)CC + C=Cc1ccc(F)cc1 ⇌ C=C(C)CC=Cc1ccc(F)cc1 + methane, C	reverse of the exchange of groups with methane	-22
CP(C)C1(C=Nc2ncco2)NCC1N + O=C(O)NC1CCCCC1 ⇌ CP(C)C1(C=Nc2ncco2)NCC1NC(=O)NC1CCCCC1 + water, O	reverse of the hydrolysis of the C(=O)-N bond	-21
CP(C)C1(C=Nc2ncc(Cl)o2)NCC1NC(=O)NC1CCCCC1 + hydrogen chloride, Cl ⇌ CP(C)C1(C=Nc2ncco2)NCC1NC(=O)NC1CCCCC1 + chlorine, ClCl	reverse of the chlorination of the aromatic ring	107
COC(=O)CC(O)CNC(C)=O ⇌ COC(=O)C=CCNC(C)=O + water, O	reverse of the addition of water to the C=C bond	60
COC(=O)C=CC(Cl)NC(C)=O + hydrogen chloride, Cl ⇌ COC(=O)C=CCNC(C)=O + chlorine, ClCl	reverse of the chlorination of a saturated carbon	123
NC(=O)c1c(N)csc1[N+](=O)[O-] + water, O ⇌ NC(=O)c1cscc1N + nitric acid, O[N+](=O)[O-]	reverse of the nitration of the aromatic ring with nitric acid	96
Cc1cscc1N + formamide, NC=O ⇌ NC(=O)c1cscc1N + methane, C	reverse of the exchange of groups with methane	-46